**Calculated enthalpies of isomers (isolated molecules, 298.15 K, from a machine-learned potential, ±0.2 kcal/mol)**

C13H15FO

{"isomer": "Fc1ccc(CO/C=C/C2CCC2)cc1", "enthalpy_above_the_lowest_of_these_kcal_per_mol": 0.0}
{"isomer": "Fc1ccc(CO/C=C\\C2CCC2)cc1", "enthalpy_above_the_lowest_of_these_kcal_per_mol": 0.9}

C8H12F2O

{"isomer": "C=C[C@@H](O/C=C\\CC)C(F)F", "enthalpy_above_the_lowest_of_these_kcal_per_mol": 0.0}
{"isomer": "C=C[C@@H](O/C=C/CC)C(F)F", "enthalpy_above_the_lowest_of_these_kcal_per_mol": 0.7}

C11H20ClN4P

{"isomer": "CP(C)CN[C@@H]1C[C@]2(Cl)CCCN[C@]2(C#N)N1", "enthalpy_above_the_lowest_of_these_kcal_per_mol": 0.0}
{"isomer": "CP(C)CN[C@@H]1C[C@@]2(Cl)CCCN[C@@]2(C#N)N1", "enthalpy_above_the_lowest_of_these_kcal_per_mol": 0.0}
{"isomer": "CP(C)CN[C@@H]1C[C@]2(Cl)CCCN[C@@]2(C#N)N1", "enthalpy_above_the_lowest_of_these_kcal_per_mol": 2.7}
{"isomer": "CP(C)CN[C@@H]1C[C@@]2(Cl)CCCN[C@]2(C#N)N1", "enthalpy_above_the_lowest_of_these_kcal_per_mol": 5.1}